## Conformers of O=C[C@H](/C=C\Cl)Oc1ccccc1 (computed, gas phase, atoms numbered as in the SMILES, hydrogens last, machine-learned potential, ±0.4 kJ/mol)

{"conformer": "1", "shape": "O1-C2-C3-C4 -35°; C2-C3-C4-C5 106°; C2-C3-O7-C8 -163°; C3-O7-C8-C9 -178°", "relative_energy_kj_per_mol": 0.0}
{"conformer": "2", "shape": "O1-C2-C3-C4 -99°; C2-C3-C4-C5 92°; C2-C3-O7-C8 -70°; C3-O7-C8-C9 -1°", "relative_energy_kj_per_mol": 2.6}